Distorted molecules, computed positions (Å), relaxed positions (Å), forces (kcal/mol/Å, ±0.2) and work on the way back, half of force times distance (kcal/mol). Atoms in the order of the SMILES, hydrogens last

# O=C(/C=C\[C@@H](O)[C@@H]1CO1)c1cccs1

atom	x (Å)	y (Å)	z (Å)	x0 (Å)	y0 (Å)	z0 (Å)	Fx (kcal/mol/Å)	Fy (kcal/mol/Å)	Fz (kcal/mol/Å)	work (kcal/mol)
O1	0.099	-0.768	-1.145	0.079	-0.821	-1.241	332.6	-295.0	-234.4	15.7
C2	-0.616	-0.145	-0.672	-0.715	-0.096	-0.656	-297.4	261.9	192.8	22.7
C3	-0.353	0.425	0.622	-0.437	0.456	0.687	-4.6	15.9	66.8	2.6
C4	0.874	0.496	1.194	0.793	0.564	1.202	-152.8	68.3	121.7	9.0
C5	1.976	0.298	0.512	2.087	0.160	0.568	232.8	-72.1	85.5	20.3
O6	3.170	0.930	1.209	3.094	0.975	1.136	-210.2	134.5	48.7	9.2
C7	2.507	-1.323	1.046	2.378	-1.304	0.839	-359.6	128.9	-583.9	84.9
C8	3.029	-1.666	2.011	3.028	-1.718	2.076	201.8	-214.0	522.3	22.4
O9	3.822	-1.710	0.894	3.773	-1.621	0.848	44.4	26.6	-30.6	0.8
C10	-1.901	0.143	-1.303	-1.993	0.264	-1.285	-130.0	87.8	23.8	11.5
C11	-3.085	1.070	-0.903	-2.977	1.126	-0.857	140.5	-19.8	69.7	8.6
C12	-4.104	1.257	-1.768	-4.049	1.225	-1.774	70.5	-93.6	-75.2	3.7
C13	-3.967	0.496	-2.933	-3.854	0.434	-2.876	62.6	-24.2	22.3	4.9
S14	-2.274	-0.470	-2.790	-2.382	-0.422	-2.811	-74.1	17.5	-47.8	4.9
H15	-1.177	0.638	1.271	-1.278	0.812	1.265	-11.7	3.3	2.3	0.9
H16	0.897	0.872	2.375	0.910	0.997	2.189	6.2	-26.3	-78.0	5.7
H17	2.017	0.375	-0.498	2.040	0.293	-0.515	3.5	1.4	-63.2	0.5
H18	3.817	0.491	0.905	3.929	0.534	0.942	180.4	-114.2	-80.8	6.2
H19	1.718	-1.872	0.324	1.752	-2.002	0.298	42.9	7.7	47.7	-0.4
H20	2.931	-2.758	2.514	2.891	-2.728	2.437	-5.3	58.6	-22.6	1.9
H21	3.144	-0.899	2.754	3.283	-0.968	2.813	25.3	4.9	16.2	2.1
H22	-2.903	1.701	0.029	-2.927	1.676	0.070	-14.2	-23.9	-28.8	-0.1
H23	-4.872	1.821	-1.561	-4.918	1.848	-1.630	-91.3	68.1	19.4	2.3
H24	-4.598	0.388	-3.811	-4.508	0.318	-3.724	7.5	-2.1	6.0	0.7

Sum of the work: 240.9 kcal/mol. Energy above the relaxed shape: 222.4 kcal/mol

# N#C/C=C\C=C\c1ccccc1

atom	x (Å)	y (Å)	z (Å)	x0 (Å)	y0 (Å)	z0 (Å)	Fx (kcal/mol/Å)	Fy (kcal/mol/Å)	Fz (kcal/mol/Å)	work (kcal/mol)
N1	4.530	0.431	-1.542	4.540	0.375	-1.622	-114.8	-50.2	-104.7	5.0
C2	3.630	0.051	-2.309	3.660	0.017	-2.286	96.0	52.7	111.5	1.8
C3	2.450	-0.403	-3.052	2.574	-0.423	-3.101	329.6	29.8	-155.5	23.9
C4	1.380	-0.576	-2.554	1.317	-0.516	-2.623	-314.4	-54.6	-14.4	8.8
C5	0.888	-0.105	-1.335	0.921	-0.193	-1.275	-73.1	-34.2	60.8	2.1
C6	-0.495	-0.301	-0.962	-0.355	-0.318	-0.862	251.9	110.2	136.3	23.5
C7	-0.816	0.122	0.434	-0.873	-0.026	0.471	-120.1	-67.6	-48.9	7.5
C8	-2.256	-0.206	0.622	-2.236	-0.221	0.718	94.3	47.7	110.7	5.9
C9	-2.693	-0.022	1.995	-2.781	0.040	1.968	-108.6	-18.8	-83.5	5.3
C10	-2.099	0.604	3.016	-1.969	0.503	2.996	138.2	-4.9	41.6	8.8
C11	-0.633	0.633	2.819	-0.611	0.704	2.764	-1.9	30.1	-38.8	2.1
C12	-0.004	0.419	1.523	-0.066	0.443	1.516	-161.9	-2.2	54.2	4.8
H13	2.872	-0.614	-4.122	2.806	-0.683	-4.122	-38.6	1.1	42.7	1.2
H14	0.475	-0.983	-3.483	0.543	-0.861	-3.299	57.6	25.2	73.3	10.2
H15	1.682	0.142	-0.593	1.696	0.155	-0.603	-21.8	4.8	-12.1	-0.1
H16	-1.063	-0.615	-1.641	-1.088	-0.673	-1.580	-119.3	-57.2	-113.5	-0.3
H17	-2.881	-0.598	-0.124	-2.869	-0.581	-0.083	-14.1	-8.1	-17.5	-0.5
H18	-3.773	-0.240	2.084	-3.837	-0.119	2.139	10.3	-0.5	6.0	-0.2
H19	-2.337	0.810	4.096	-2.389	0.707	3.971	-17.4	-8.7	-38.2	3.3
H20	0.003	1.055	3.602	0.026	1.063	3.560	-4.5	-9.7	-2.5	0.0
H21	0.929	0.502	1.289	0.990	0.603	1.356	132.6	15.3	-7.5	4.6

Sum of the work: 117.9 kcal/mol. Energy above the relaxed shape: 121.0 kcal/mol

# ClCCc1cccc([C@@H]2CO2)c1

atom	x (Å)	y (Å)	z (Å)	x0 (Å)	y0 (Å)	z0 (Å)	Fx (kcal/mol/Å)	Fy (kcal/mol/Å)	Fz (kcal/mol/Å)	work (kcal/mol)
Cl1	1.611	-2.054	4.114	1.425	-2.036	4.124	1.1	10.4	34.3	0.2
C2	1.228	-1.695	2.513	1.129	-1.743	2.386	-21.0	-66.1	-156.4	12.6
C3	1.174	-0.173	1.848	1.133	-0.255	2.078	88.4	-61.3	405.9	47.4
C4	0.936	-0.123	0.620	0.880	-0.029	0.612	-225.4	47.8	-200.1	9.4
C5	1.757	-0.032	-0.324	1.933	-0.072	-0.303	292.8	-0.1	-149.0	24.2
C6	1.769	0.160	-1.788	1.691	0.080	-1.663	-164.0	-5.4	100.7	12.9
C7	0.336	0.312	-2.092	0.393	0.275	-2.122	189.3	8.9	-159.0	7.6
C8	-0.589	0.295	-1.179	-0.665	0.327	-1.220	-126.6	7.9	-40.3	5.8
C9	-1.936	0.430	-1.746	-2.043	0.571	-1.713	-72.8	64.8	53.6	9.3
C10	-2.883	1.511	-1.236	-2.900	1.599	-1.113	55.2	111.5	102.9	10.8
O11	-3.056	0.314	-0.730	-3.114	0.215	-0.837	-12.5	-118.9	-37.6	8.3
C12	-0.480	0.141	0.101	-0.415	0.169	0.141	79.6	-33.5	127.2	4.7
H13	1.950	-2.370	1.819	1.912	-2.262	1.840	-19.6	44.4	35.2	3.1
H14	0.284	-2.240	2.093	0.169	-2.193	2.147	20.5	23.8	36.9	0.4
H15	0.422	0.233	2.520	0.363	0.233	2.677	-9.3	10.7	-6.9	-0.3
H16	2.131	0.092	2.486	2.095	0.165	2.370	-23.1	15.5	-57.5	4.3
H17	2.983	-0.082	0.004	2.944	-0.224	0.052	-74.2	-1.6	-8.5	1.4
H18	2.605	0.071	-2.402	2.512	0.045	-2.365	22.3	3.4	-18.6	-1.4
H19	0.132	0.531	-3.213	0.202	0.387	-3.182	-5.3	-12.5	47.5	1.5
H20	-2.262	0.480	-2.746	-2.219	0.315	-2.752	6.5	-41.5	-31.4	3.7
H21	-3.713	2.097	-1.666	-3.669	2.072	-1.709	10.9	-16.1	-13.3	0.7
H22	-2.445	2.038	-0.240	-2.507	2.173	-0.284	-11.7	10.6	-63.9	2.5
H23	-1.311	0.192	0.788	-1.248	0.188	0.834	-1.3	-2.9	-1.7	-0.1

Sum of the work: 168.7 kcal/mol. Energy above the relaxed shape: 166.7 kcal/mol

# C[Si](C)(C)c1cc(CC#N)on1

atom	x (Å)	y (Å)	z (Å)	x0 (Å)	y0 (Å)	z0 (Å)	Fx (kcal/mol/Å)	Fy (kcal/mol/Å)	Fz (kcal/mol/Å)	work (kcal/mol)
C1	2.710	-1.427	0.452	2.687	-1.436	0.438	4.0	-37.2	-21.0	0.3
Si2	1.312	-0.824	-0.584	1.304	-0.789	-0.620	5.4	14.3	-7.4	0.4
C3	0.364	-2.201	-1.407	0.334	-2.169	-1.415	17.0	13.6	57.9	-0.3
C4	1.993	0.360	-1.842	1.932	0.392	-1.917	-15.9	26.8	-62.4	3.3
C5	0.146	0.232	0.473	0.115	0.161	0.488	-58.2	-51.5	-114.8	1.9
C6	-1.239	0.526	0.208	-1.237	0.569	0.251	-26.8	48.3	49.2	2.1
C7	-1.623	1.249	1.364	-1.578	1.241	1.373	10.5	-39.0	-53.5	0.2
C8	-2.876	1.908	1.841	-2.821	1.933	1.826	46.9	29.1	9.4	1.6
C9	-3.841	1.799	0.814	-3.878	1.828	0.823	-6.6	-0.8	21.0	0.2
N10	-4.685	1.693	0.059	-4.703	1.734	0.019	-34.1	-4.0	-38.2	1.0
O11	-0.626	1.262	2.213	-0.559	1.265	2.243	22.0	7.0	9.5	0.9
N12	0.473	0.625	1.584	0.520	0.570	1.667	57.4	35.7	129.1	5.7
H13	3.181	-0.643	1.000	3.184	-0.620	0.964	13.5	13.0	2.5	0.1
H14	2.327	-2.124	1.193	2.311	-2.133	1.186	0.8	-4.9	1.8	0.0
H15	3.424	-2.008	-0.229	3.429	-1.956	-0.171	-16.5	21.4	24.1	1.2
H16	-0.433	-1.848	-1.934	-0.507	-1.781	-1.991	-48.6	27.9	-39.9	3.9
H17	0.968	-2.759	-2.029	0.967	-2.739	-2.097	32.1	-26.3	-32.2	0.8
H18	-0.080	-2.868	-0.701	-0.059	-2.858	-0.667	-2.0	-12.4	17.4	0.2
H19	1.156	0.837	-2.529	1.113	0.817	-2.497	30.4	-19.6	35.4	0.1
H20	2.536	1.217	-1.404	2.480	1.215	-1.458	-6.1	-10.3	-0.7	0.2
H21	2.668	-0.078	-2.636	2.605	-0.115	-2.610	-11.3	2.9	24.4	0.6
H22	-1.898	0.426	-0.623	-1.853	0.389	-0.612	2.3	-8.4	-12.4	0.1
H23	-2.656	3.009	2.004	-2.615	2.987	2.016	-5.8	-28.3	1.1	0.2
H24	-3.141	1.446	2.788	-3.173	1.497	2.761	-10.6	2.5	-0.3	0.2

Sum of the work: 24.8 kcal/mol. Energy above the relaxed shape: 24.4 kcal/mol

# OCCc1ccon1

atom	x (Å)	y (Å)	z (Å)	x0 (Å)	y0 (Å)	z0 (Å)	Fx (kcal/mol/Å)	Fy (kcal/mol/Å)	Fz (kcal/mol/Å)	work (kcal/mol)
O1	2.047	1.049	1.110	2.006	1.067	1.127	-31.1	-4.7	32.7	0.9
C2	0.729	0.826	1.737	0.740	0.828	1.703	9.6	31.4	-58.2	1.1
C3	0.063	-0.386	1.149	0.050	-0.395	1.116	1.0	-24.5	-12.1	0.3
C4	-0.272	-0.268	-0.315	-0.278	-0.252	-0.337	2.9	15.9	-13.1	0.3
C5	-1.045	-1.149	-1.139	-1.048	-1.122	-1.161	14.7	34.6	-25.2	0.7
C6	-1.012	-0.506	-2.361	-1.018	-0.521	-2.371	-16.8	-20.3	-8.1	0.2
O7	-0.332	0.656	-2.321	-0.301	0.610	-2.321	-2.2	-25.8	21.2	0.6
N8	0.153	0.779	-1.006	0.165	0.772	-1.022	-3.4	-3.2	8.1	-0.1
H9	1.875	1.335	0.219	1.847	1.306	0.208	-5.3	2.9	-11.9	0.1
H10	0.907	0.695	2.751	0.913	0.662	2.765	10.4	-7.0	40.3	0.4
H11	0.042	1.718	1.630	0.090	1.702	1.598	20.3	-17.0	-1.7	0.7
H12	-0.870	-0.609	1.665	-0.874	-0.590	1.664	-1.9	1.6	4.3	0.0
H13	0.702	-1.287	1.273	0.692	-1.269	1.246	-5.7	13.2	0.0	0.1
H14	-1.530	-2.058	-0.867	-1.539	-2.037	-0.886	-2.6	-6.3	-0.6	0.0
H15	-1.442	-0.786	-3.349	-1.443	-0.763	-3.329	10.2	9.0	24.3	0.3

Sum of the work: 5.6 kcal/mol. Energy above the relaxed shape: 5.7 kcal/mol